# Bond dissociation enthalpies, computed (gas phase, 298.15 K, ±0.6 kcal/mol)

## CS(=O)(=O)Cc1cccc(C2CO2)c1

bond: radicals formed | bond dissociation enthalpy (kcal/mol)
C-S: methyl radical, [CH3] + O=[S](=O)Cc1cccc(C2CO2)c1 | 72.2
C-S: C[S](=O)=O + [CH2]c1cccc(C2CO2)c1 | 61.1
C-C: [CH2]S(C)(=O)=O + [c]1cccc(C2CO2)c1 | 107.1
C-C: CS(=O)(=O)Cc1c[c]ccc1 + [CH]1CO1 | 110.3
C-H: [CH2]S(=O)(=O)Cc1cccc(C2CO2)c1 + hydrogen atom, [H] | 104.8
C-H: CS(=O)(=O)[CH]c1cccc(C2CO2)c1 + hydrogen atom, [H] | 92.3
C-H: CS(=O)(=O)Cc1[c]ccc(C2CO2)c1 + hydrogen atom, [H] | 113.3
C-H: CS(=O)(=O)Cc1c[c]cc(C2CO2)c1 + hydrogen atom, [H] | 113.1
C-H: CS(=O)(=O)Cc1cc[c]c(C2CO2)c1 + hydrogen atom, [H] | 113.3
C-H: CS(=O)(=O)Cc1cccc([C]2CO2)c1 + hydrogen atom, [H] | 97.3
C-H: CS(=O)(=O)Cc1cccc(C2[CH]O2)c1 + hydrogen atom, [H] | 103.7
C-H: CS(=O)(=O)Cc1[c]c(C2CO2)ccc1 + hydrogen atom, [H] | 113.8

## CS(=O)(=O)Cc1cccc(C=[N+]=[N-])c1

C-S: methyl radical, [CH3] + [N-]=[N+]=Cc1cccc(C[S](=O)=O)c1 | 72.6
C-S: C[S](=O)=O + [CH2]c1cccc(C=[N+]=[N-])c1 | 61.1
C-C: [CH2]S(C)(=O)=O + [N-]=[N+]=Cc1c[c]ccc1 | 107.0
C-C: CS(=O)(=O)Cc1c[c]ccc1 + [CH]=[N+]=[N-] | 104.6
C-H: [CH2]S(=O)(=O)Cc1cccc(C=[N+]=[N-])c1 + hydrogen atom, [H] | 104.9
C-H: CS(=O)(=O)[CH]c1cccc(C=[N+]=[N-])c1 + hydrogen atom, [H] | 92.1
C-H: CS(=O)(=O)Cc1[c]ccc(C=[N+]=[N-])c1 + hydrogen atom, [H] | 113.5
C-H: CS(=O)(=O)Cc1c[c]cc(C=[N+]=[N-])c1 + hydrogen atom, [H] | 112.9
C-H: CS(=O)(=O)Cc1cc[c]c(C=[N+]=[N-])c1 + hydrogen atom, [H] | 113.4
C-H: CS(=O)(=O)Cc1cccc([C]=[N+]=[N-])c1 + hydrogen atom, [H] | 94.7
C-H: CS(=O)(=O)Cc1[c]c(C=[N+]=[N-])ccc1 + hydrogen atom, [H] | 113.5

## CS(=O)(=O)Cc1cccc(OO)c1

C-S: methyl radical, [CH3] + O=[S](=O)Cc1cccc(OO)c1 | 72.5
C-S: C[S](=O)=O + [CH2]c1cccc(OO)c1 | 61.0
C-C: [CH2]S(C)(=O)=O + OOc1c[c]ccc1 | 107.1
C-O: CS(=O)(=O)Cc1c[c]ccc1 + [O]O | 84.0
O-O: CS(=O)(=O)Cc1cccc([O])c1 + hydroxyl radical, [OH] | 23.6
C-H: [CH2]S(=O)(=O)Cc1cccc(OO)c1 + hydrogen atom, [H] | 105.1
C-H: CS(=O)(=O)[CH]c1cccc(OO)c1 + hydrogen atom, [H] | 92.1
C-H: CS(=O)(=O)Cc1[c]ccc(OO)c1 + hydrogen atom, [H] | 113.9
C-H: CS(=O)(=O)Cc1c[c]cc(OO)c1 + hydrogen atom, [H] | 113.2
C-H: CS(=O)(=O)Cc1cc[c]c(OO)c1 + hydrogen atom, [H] | 115.2
O-H: CS(=O)(=O)Cc1cccc(O[O])c1 + hydrogen atom, [H] | 87.1
C-H: CS(=O)(=O)Cc1[c]c(OO)ccc1 + hydrogen atom, [H] | 115.4